Proton affinities, calculated (gas phase, 298.15 K, ±0.02 eV):

OCCc1c[nH]nc1C(OCC=NO)OC1CCN1

ion formed: atom; proton affinity (eV)
OCCc1c[nH]nc1C(OCC=NO)OC1CC[NH2+]1: N; 10.419
OCCc1c[nH][nH+]c1C(OCC=NO)OC1CCN1: N; 10.070
OCCc1c[nH]nc1C(OC1CCN1)[OH+]CC=NO: O; 9.482

OCCc1cc(Br)c(CCO)cn1

OCCc1cc(Br)c(CCO)c[nH+]1: N; 10.169
OCCc1cc(Br)c(CC[OH2+])cn1: O; 8.371

OCCc1cc[nH]c1

[OH2+]CCc1cc[nH]c1: O; 8.679